# Computed bond strengths (gas phase, 298.15 K, ±2 kJ/mol)

## O=C(O)C1CCCC1F

bond: radicals formed | bond dissociation enthalpy (kJ/mol)
C-C: O=[C]O + FC1[CH]CCC1 | 375.0
C-H: O=C(O)[C]1CCCC1F + [H] | 383.8
C-H: O=C(O)C1[CH]CCC1F + [H] | 406.7
C-H: O=C(O)C1C[CH]CC1F + [H] | 409.4
C-H: O=C(O)C1CC[CH]C1F + [H] | 411.7
C-H: O=C(O)C1CCC[C]1F + [H] | 417.8
C-O: O=[C]C1CCCC1F + [OH] | 458.6
O-H: [O]C(=O)C1CCCC1F + [H] | 461.1
C-F: O=C(O)C1[CH]CCC1 + [F] | 470.9

## O=CC1CCCC1Br

C-Br: O=CC1[CH]CCC1 + [Br] | 287.3
C-C: [CH]=O + BrC1[CH]CCC1 | 321.1
C-H: O=C[C]1CCCC1Br + [H] | 356.2
C-H: O=[C]C1CCCC1Br + [H] | 374.1
C-H: O=CC1CC[CH]C1Br + [H] | 394.7
C-H: O=CC1CCC[C]1Br + [H] | 399.5
C-H: O=CC1[CH]CCC1Br + [H] | 403.8
C-H: O=CC1C[CH]CC1Br + [H] | 405.9

## O=CC1CCCC1CO

C-C: [CH]=O + OCC1[CH]CCC1 | 344.4
C-H: O=C[C]1CCCC1CO + [H] | 353.9
C-C: O=CC1[CH]CCC1 + [CH2]O | 355.9
C-H: O=[C]C1CCCC1CO + [H] | 376.6
C-H: O=CC1CCCC1[CH]O + [H] | 391.1
C-H: O=CC1CCC[C]1CO + [H] | 399.7
C-O: [CH2]C1CCCC1C=O + [OH] | 401.9
C-H: O=CC1C[CH]CC1CO + [H] | 407.5
C-H: O=CC1[CH]CCC1CO + [H] | 411.7
C-H: O=CC1CC[CH]C1CO + [H] | 412.6
O-H: [O]CC1CCCC1C=O + [H] | 442.5

## O=CC1CCCC1Cl

C-C: [CH]=O + ClC1[CH]CCC1 | 329.4
C-Cl: O=CC1[CH]CCC1 + [Cl] | 345.7
C-H: O=C[C]1CCCC1Cl + [H] | 362.5
C-H: O=[C]C1CCCC1Cl + [H] | 374.5
C-H: O=CC1CCC[C]1Cl + [H] | 395.9
C-H: O=CC1CC[CH]C1Cl + [H] | 402.8
C-H: O=CC1[CH]CCC1Cl + [H] | 403.8
C-H: O=CC1C[CH]CC1Cl + [H] | 405.8